Bond dissociation enthalpies, calculated (isolated molecules, 298.15 K, some bonds left out, ±0.02 eV):

OCN1CSCC1Br:

bond: radicals formed; bond dissociation enthalpy (eV)
C-Br: OCN1[CH]CSC1 + bromine atom ([Br]); 2.990
C-N: [CH2]O + BrC1CSC[N]1; 3.647
C-H: OCN1CS[CH]C1Br + hydrogen atom ([H]); 3.825
C-H: OCN1[CH]SCC1Br + hydrogen atom ([H]); 3.845
C-O: hydroxyl radical ([OH]) + [CH2]N1CSCC1Br; 4.030
C-H: OCN1CSC[C]1Br + hydrogen atom ([H]); 4.103
C-H: O[CH]N1CSCC1Br + hydrogen atom ([H]); 4.193
O-H: [O]CN1CSCC1Br + hydrogen atom ([H]); 4.644

CCCC(O)CSC:

C-S: CCCC(O)C[S] + methyl radical ([CH3]); 3.202
C-S: [CH2]C(O)CCC + C[S]; 3.278
C-C: CCC[CH]O + [CH2]SC; 3.525
C-C: [CH2]CC + CSC[CH]O; 3.701
C-C: methyl radical ([CH3]) + [CH2]CC(O)CSC; 3.881
C-C: ethyl radical ([CH2]C) + [CH2]C(O)CSC; 3.892
C-H: CCC[C](O)CSC + hydrogen atom ([H]); 4.020
C-H: [CH2]SCC(O)CCC + hydrogen atom ([H]); 4.091
C-H: CCCC(O)[CH]SC + hydrogen atom ([H]); 4.141
C-O: CCC[CH]CSC + hydroxyl radical ([OH]); 4.179
C-H: C[CH]CC(O)CSC + hydrogen atom ([H]); 4.295
C-H: CC[CH]C(O)CSC + hydrogen atom ([H]); 4.348
C-H: [CH2]CCC(O)CSC + hydrogen atom ([H]); 4.394
O-H: CCCC([O])CSC + hydrogen atom ([H]); 4.661

CC#CC(N)C(=O)NC:

C-N: CC#C[CH]C(=O)NC + amino radical ([NH2]); 3.047
C-C: CC#C[CH]N + CN[C]=O; 3.049
C-H: CC#C[C](N)C(=O)NC + hydrogen atom ([H]); 3.121
C-H: [CH2]C#CC(N)C(=O)NC + hydrogen atom ([H]); 3.958
C-H: [CH2]NC(=O)C(N)C#CC + hydrogen atom ([H]); 4.058
C-N: CC#CC(N)C([NH])=O + methyl radical ([CH3]); 4.178
C-N: CC#CC(N)[C]=O + C[NH]; 4.279
N-H: CC#CC([NH])C(=O)NC + hydrogen atom ([H]); 4.396
C-C: [C]#CC + CNC(=O)[CH]N; 4.571
N-H: CC#CC(N)C(=O)[N]C + hydrogen atom ([H]); 4.688
C-C: methyl radical ([CH3]) + [C]#CC(N)C(=O)NC; 5.461

C=CN(B(O)O)C(=O)O:

C-N: C=C[N]B(O)O + O=[C]O; 4.090
C-H: C=[C]N(B(O)O)C(=O)O + hydrogen atom ([H]); 4.717
C-O: C=CN([C]=O)B(O)O + hydroxyl radical ([OH]); 4.732
O-H: C=CN(B(O)O)C([O])=O + hydrogen atom ([H]); 4.751
C-N: vinyl radical ([CH]=C) + O=C(O)[N]B(O)O; 4.828
C-H: [CH]=CN(B(O)O)C(=O)O + hydrogen atom ([H]); 4.913
B-N: C=C[N]C(=O)O + O[B]O; 5.043
O-H: C=CN(B([O])O)C(=O)O + hydrogen atom ([H]); 5.140
B-O: C=CN([B]O)C(=O)O + hydroxyl radical ([OH]); 6.471

COCC=CCSC:

C-S: [CH2]C=CCOC + C[S]; 2.585
C-O: methoxy radical (C[O]) + [CH2]C=CCSC; 3.044
C-S: COCC=CC[S] + methyl radical ([CH3]); 3.246
C-H: CO[CH]C=CCSC + hydrogen atom ([H]); 3.551
C-H: COCC=C[CH]SC + hydrogen atom ([H]); 3.581
C-O: methyl radical ([CH3]) + CSCC=CC[O]; 3.637
C-H: [CH2]SCC=CCOC + hydrogen atom ([H]); 4.071
C-C: [CH]=CCOC + [CH2]SC; 4.104
C-H: [CH2]OCC=CCSC + hydrogen atom ([H]); 4.154
C-C: [CH2]OC + [CH]=CCSC; 4.234
C-H: COCC=[C]CSC + hydrogen atom ([H]); 4.759
C-H: COC[C]=CCSC + hydrogen atom ([H]); 4.764

cyclopropylcyclobutane (C1CC(C2CC2)C1):

C-H: C1C[C](C2CC2)C1 + hydrogen atom ([H]); 4.187
C-C: [CH]1CCC1 + [CH]1CC1; 4.313
C-H: [CH]1CC(C2CC2)C1 + hydrogen atom ([H]); 4.343
C-H: [CH]1CCC1C1CC1 + hydrogen atom ([H]); 4.355
C-H: C1CC([C]2CC2)C1 + hydrogen atom ([H]); 4.581
C-H: [CH]1CC1C1CCC1 + hydrogen atom ([H]); 4.713

FC1CCN(Br)C1:

Br-N: FC1CC[N]C1 + bromine atom ([Br]); 1.914
C-H: F[C]1CCN(Br)C1 + hydrogen atom ([H]); 4.303
C-H: FC1[CH]CN(Br)C1 + hydrogen atom ([H]); 4.313
C-F: fluorine atom ([F]) + BrN1C[CH]CC1; 4.857

O=C(O)NS:

N-S: [NH]C(=O)O + sulfanyl radical ([SH]); 3.129
S-H: O=C(O)N[S] + hydrogen atom ([H]); 3.204
C-N: O=[C]O + [NH]S; 3.534
N-H: O=C(O)[N]S + hydrogen atom ([H]); 3.807
C-O: O=[C]NS + hydroxyl radical ([OH]); 4.634